# Calculated bonds broken and formed (gas phase, 298.15 K, bond dissociation enthalpies in kJ/mol, ±1.9 kJ/mol)

CC(CCl)CCO + ammonia (N) -> ethanolamine (NCCO) + CCCCl
Broken: C-C in CC(CCl)CCO 366, N-H in ammonia (N) 449
Formed: C-N in ethanolamine (NCCO) 369, C-H in CCCCl 409
ΔH = 815 - 778 = 37 kJ/mol